## Isomers, computed (gas phase, 298.15 K, ±0.01 eV)

### C6H13NS

isomer	enthalpy above the lowest of these (eV)
C[C@@H]1CCC[C@H](S)N1	0.000
C[C@@H]1CCC[C@@H](S)N1	0.017

### C12H12O

isomer	enthalpy above the lowest of these (eV)
C=C/C=C\c1cccc(C(C)=O)c1	0.104
C=C/C=C/c1cccc(C(C)=O)c1	0.000

### C10H12N2O3

isomer	enthalpy above the lowest of these (eV)
C/N=C(\CCO)c1ccc([N+](=O)[O-])cc1	0.080
C/N=C(/CCO)c1ccc([N+](=O)[O-])cc1	0.000